Conformers (calculated, gas phase, atoms numbered as in the SMILES, hydrogens last, from a machine-learned potential, ±0.4 kJ/mol)

**CCO[C@@H](Oc1cccc(F)c1C)[C@H]1CCC[C@@H]2NCCC[C@@H]2C1**

| conformer | shape | relative energy (kJ/mol) |
| --- | --- | --- |
| 1 | C1-C2-O3-C4 171°; C2-O3-C4-O5 69°; O3-C4-O5-C6 -156°; C4-O5-C6-C7 -3°; O3-C4-C14-C15 -64°; C17 on C18 equatorial; C24 on C23 axial | 0.0 |
| 2 | C1-C2-O3-C4 180°; C2-O3-C4-O5 70°; O3-C4-O5-C6 -124°; C4-O5-C6-C7 35°; O3-C4-C14-C15 -64°; C17 on C18 equatorial; C24 on C23 axial | 5.3 |
| 3 | C1-C2-O3-C4 148°; C2-O3-C4-O5 -44°; O3-C4-O5-C6 -67°; C4-O5-C6-C7 4°; O3-C4-C14-C15 -76°; C17 on C18 equatorial; C24 on C23 axial | 8.9 |
| 4 | C1-C2-O3-C4 -179°; C2-O3-C4-O5 70°; O3-C4-O5-C6 -123°; C4-O5-C6-C7 31°; O3-C4-C14-C15 176°; C17 on C18 axial; C24 on C23 equatorial | 15.5 |
| 5 | C1-C2-O3-C4 -89°; C2-O3-C4-O5 80°; O3-C4-O5-C6 -116°; C4-O5-C6-C7 -29°; O3-C4-C14-C15 170°; C17 on C18 axial; C24 on C23 equatorial | 18.7 |

**O=CN(CCCl)CB(O)O**

| conformer | shape | relative energy (kJ/mol) |
| --- | --- | --- |
| 1 | O1-C2-N3-C4 -175°; C2-N3-C4-C5 100°; N3-C4-C5-Cl6 -64°; C2-N3-C7-B8 67°; N3-C7-B8-O9 -52°; hydrogen bond O9-H···O1 1.79 Å | 0.0 |
| 2 | O1-C2-N3-C4 180°; C2-N3-C4-C5 -86°; N3-C4-C5-Cl6 -65°; C2-N3-C7-B8 -67°; N3-C7-B8-O9 -127°; hydrogen bond O10-H···O1 1.83 Å | 8.1 |
| 3 | O1-C2-N3-C4 -173°; C2-N3-C4-C5 106°; N3-C4-C5-Cl6 -62°; C2-N3-C7-B8 36°; N3-C7-B8-O9 -130° | 12.1 |

**O=C(NF)NCCl**

| conformer | shape | relative energy (kJ/mol) |
| --- | --- | --- |
| 1 | O1-C2-N3-F4 -159°; O1-C2-N5-C6 10°; C2-N5-C6-Cl7 89° | 0.0 |
| 2 | O1-C2-N3-F4 8°; O1-C2-N5-C6 -178°; C2-N5-C6-Cl7 71° | 20.0 |
| 3 | O1-C2-N3-F4 139°; O1-C2-N5-C6 170°; C2-N5-C6-Cl7 103° | 21.0 |
| 4 | O1-C2-N3-F4 -4°; O1-C2-N5-C6 19°; C2-N5-C6-Cl7 88° | 21.9 |

**Cc1ncccc1S(N)(=O)=O**

| conformer | shape | relative energy (kJ/mol) |
| --- | --- | --- |
| 1 | C6-C7-S8-N9 116°; C7-S8-N9-H18 131° | 0.0 |
| 2 | C6-C7-S8-N9 118°; C7-S8-N9-H18 69° | 3.1 |
| 3 | C6-C7-S8-N9 108°; C7-S8-N9-H18 70° | 3.8 |
| 4 | C6-C7-S8-N9 0°; C7-S8-N9-H18 -116° | 5.0 |